Reaction energies (computed, isolated molecules, 298.15 K, machine-learned potential, ±3 kJ/mol)

reaction: type | reaction enthalpy (kJ/mol) | Gibbs energy of reaction (kJ/mol)
O=[N+]([O-])NCC=CCF + chlorine (ClCl) = O=[N+]([O-])NCC=CC(F)Cl + hydrogen chloride (Cl): chlorination of a saturated carbon | -126 | -123
OCCC=CCC1CC1 + methane (C) = methylcyclopropane (CC1CC1) + CC=CCCO: exchange of groups with methane | 12 | 3
OCCC=CCCO + bromine (BrBr) = OCCC(Br)C(Br)CCO: addition of bromine to the C=C bond | -111 | -65